# Tautomers, calculated (gas phase, 298.15 K, ±0.5 kcal/mol)

tautomer A	tautomer B	ΔH (A to B) (kcal/mol)	ΔG (A to B) (kcal/mol)
CSc1ncc(C2CC2)[nH]1	CSc1nc(C2CC2)c[nH]1	-1.4	-1.3
C=C(O)NC1COC(C(=O)O)C1	CC(=O)NC1COC(C(=O)O)C1	-26.7	-27.1
C=C(O)NC1COC(=C(O)O)C1	CC(=O)NC1COC(C(=O)O)C1	-50.2	-49.9
CC(O)=NC1COC(=C(O)O)C1	CC(=O)NC1COC(C(=O)O)C1	-38.9	-37.9
[O-][N+](O)=C1Cc2nocc2CC1C(F)(F)F	O=[N+]([O-])C1Cc2nocc2CC1C(F)(F)F	-10.4	-10.0
C=Cc1cc(C(=C)O)ccc1C(F)(F)F	C=Cc1cc(C(C)=O)ccc1C(F)(F)F	-11.6	-11.9
CON=c1cc[nH]cn1	CONc1ccncn1	-8.4	-8.0
CON=c1ccnc[nH]1	CONc1ccncn1	-1.9	-1.9